Bond dissociation enthalpies, computed (isolated molecules, 298.15 K, some bonds left out, from a machine-learned potential, ±0.02 eV)

O=P(O)(O)C1CCCC(C2CC2)C1

bond	radicals formed	bond dissociation enthalpy (eV)
O-P	O=[P](O)C1CCCC(C2CC2)C1 + [OH]	5.243
O-H	[O]P(=O)(O)C1CCCC(C2CC2)C1 + [H]	4.967
C-H	O=P(O)(O)C1CCCC(C2[CH]C2)C1 + [H]	4.720
C-H	O=P(O)(O)C1CCCC([C]2CC2)C1 + [H]	4.625
C-H	O=P(O)(O)C1[CH]CCC(C2CC2)C1 + [H]	4.343
C-H	O=P(O)(O)C1[CH]C(C2CC2)CCC1 + [H]	4.336
C-H	O=P(O)(O)C1CC[CH]C(C2CC2)C1 + [H]	4.319
C-H	O=P(O)(O)C1C[CH]CC(C2CC2)C1 + [H]	4.298
C-C	O=P(O)(O)C1C[CH]CCC1 + [CH]1CC1	4.286
C-H	O=P(O)(O)C1CCC[C](C2CC2)C1 + [H]	4.191
C-H	O=P(O)(O)[C]1CCCC(C2CC2)C1 + [H]	4.167
C-P	O=[P](O)O + [CH]1CCCC(C2CC2)C1	3.958

O=P(O)(O)OC1CCCC(F)C1

bond	radicals formed	bond dissociation enthalpy (eV)
O-P	O=[P](O)OC1CCCC(F)C1 + [OH]	5.391
C-F	O=P(O)(O)OC1C[CH]CCC1 + [F]	5.010
O-P	O=[P](O)O + [O]C1CCCC(F)C1	4.997
O-H	[O]P(=O)(O)OC1CCCC(F)C1 + [H]	4.992
C-H	O=P(O)(O)OC1[CH]CCC(F)C1 + [H]	4.384
C-H	O=P(O)(O)OC1[CH]C(F)CCC1 + [H]	4.360
C-H	O=P(O)(O)OC1C[CH]CC(F)C1 + [H]	4.340
C-H	O=P(O)(O)OC1CC[CH]C(F)C1 + [H]	4.316
C-H	O=P(O)(O)OC1CCC[C](F)C1 + [H]	4.310
C-H	O=P(O)(O)O[C]1CCCC(F)C1 + [H]	4.278
C-O	[O]P(=O)(O)O + FC1C[CH]CCC1	4.160

O=P(O)(O)OC1CCCCC1

bond	radicals formed	bond dissociation enthalpy (eV)
O-P	O=[P](O)OC1CCCCC1 + [OH]	5.348
O-P	O=[P](O)O + [O]C1CCCCC1	4.951
O-H	[O]P(=O)(O)OC1CCCCC1 + [H]	4.923
C-H	O=P(O)(O)OC1[CH]CCCC1 + [H]	4.351
C-H	O=P(O)(O)OC1CC[CH]CC1 + [H]	4.310
C-H	O=P(O)(O)OC1C[CH]CCC1 + [H]	4.289
C-H	O=P(O)(O)O[C]1CCCCC1 + [H]	4.247
C-O	[O]P(=O)(O)O + [CH]1CCCCC1	4.160

O=S(=O)(O)OC1CCCC(c2ccccc2)C1

bond	radicals formed	bond dissociation enthalpy (eV)
C-H	O=S(=O)(O)OC1CCCC(c2cc[c]cc2)C1 + [H]	4.902
C-H	O=S(=O)(O)OC1CCCC(c2c[c]ccc2)C1 + [H]	4.883
C-H	O=S(=O)(O)OC1CCCC(c2[c]cccc2)C1 + [H]	4.850
O-H	[O]S(=O)(=O)OC1CCCC(c2ccccc2)C1 + [H]	4.718
C-C	O=S(=O)(O)OC1C[CH]CCC1 + [c]1ccccc1	4.418
C-H	O=S(=O)(O)OC1[CH]C(c2ccccc2)CCC1 + [H]	4.333
C-H	O=S(=O)(O)OC1[CH]CCC(c2ccccc2)C1 + [H]	4.329
C-H	O=S(=O)(O)O[C]1CCCC(c2ccccc2)C1 + [H]	4.325
C-H	O=S(=O)(O)OC1CC[CH]C(c2ccccc2)C1 + [H]	4.307
C-H	O=S(=O)(O)OC1C[CH]CC(c2ccccc2)C1 + [H]	4.302
C-O	[O]S(=O)(=O)O + [CH]1CCCC(c2ccccc2)C1	4.038
O-S	O=[S](=O)OC1CCCC(c2ccccc2)C1 + [OH]	4.024
C-H	O=S(=O)(O)OC1CCC[C](c2ccccc2)C1 + [H]	3.822
O-S	O=[S](=O)O + [O]C1CCCC(c2ccccc2)C1	3.745

O=[N+]([O-])C1CCCC(C(F)(F)F)C1

bond	radicals formed	bond dissociation enthalpy (eV)
C-F	O=[N+]([O-])C1CCCC([C](F)F)C1 + [F]	5.540
C-H	O=[N+]([O-])C1CC[CH]C(C(F)(F)F)C1 + [H]	4.343
C-H	O=[N+]([O-])C1[CH]C(C(F)(F)F)CCC1 + [H]	4.337
C-H	O=[N+]([O-])C1CCC[C](C(F)(F)F)C1 + [H]	4.331
C-H	O=[N+]([O-])C1[CH]CCC(C(F)(F)F)C1 + [H]	4.320
C-H	O=[N+]([O-])C1C[CH]CC(C(F)(F)F)C1 + [H]	4.316
C-C	O=[N+]([O-])C1C[CH]CCC1 + F[C](F)F	4.312
C-H	O=[N+]([O-])[C]1CCCC(C(F)(F)F)C1 + [H]	4.105
C-N	O=[N+][O-] + FC(F)(F)C1C[CH]CCC1	2.672

O=[N+]([O-])C1CCCC(C2CC2)C1

bond	radicals formed	bond dissociation enthalpy (eV)
C-H	O=[N+]([O-])C1CCCC(C2[CH]C2)C1 + [H]	4.724
C-H	O=[N+]([O-])C1CCCC([C]2CC2)C1 + [H]	4.627
C-H	O=[N+]([O-])C1[CH]C(C2CC2)CCC1 + [H]	4.381
C-H	O=[N+]([O-])C1[CH]CCC(C2CC2)C1 + [H]	4.371
C-H	O=[N+]([O-])C1CC[CH]C(C2CC2)C1 + [H]	4.328
C-H	O=[N+]([O-])C1C[CH]CC(C2CC2)C1 + [H]	4.298
C-C	O=[N+]([O-])C1C[CH]CCC1 + [CH]1CC1	4.274
C-H	O=[N+]([O-])C1CCC[C](C2CC2)C1 + [H]	4.177
C-H	O=[N+]([O-])[C]1CCCC(C2CC2)C1 + [H]	4.089
C-N	O=[N+][O-] + [CH]1CCCC(C2CC2)C1	2.746

O=[N+]([O-])C1CCCC(CO)C1

bond	radicals formed	bond dissociation enthalpy (eV)
O-H	[O]CC1CCCC([N+](=O)[O-])C1 + [H]	4.560
C-H	O=[N+]([O-])C1[CH]CCC(CO)C1 + [H]	4.340
C-H	O=[N+]([O-])C1[CH]C(CO)CCC1 + [H]	4.328
C-H	O=[N+]([O-])C1CC[CH]C(CO)C1 + [H]	4.324
C-H	O=[N+]([O-])C1C[CH]CC(CO)C1 + [H]	4.302
C-H	O=[N+]([O-])C1CCC[C](CO)C1 + [H]	4.265
C-H	O=[N+]([O-])C1CCCC([CH]O)C1 + [H]	4.134
C-O	[CH2]C1CCCC([N+](=O)[O-])C1 + [OH]	4.098
C-H	O=[N+]([O-])[C]1CCCC(CO)C1 + [H]	4.093
C-C	O=[N+]([O-])C1C[CH]CCC1 + [CH2]O	3.732
C-N	O=[N+][O-] + OCC1C[CH]CCC1	2.746

O=[N+]([O-])C1CCCC(Cc2ccccc2)C1

bond	radicals formed	bond dissociation enthalpy (eV)
C-H	O=[N+]([O-])C1CCCC(Cc2cc[c]cc2)C1 + [H]	4.900
C-H	O=[N+]([O-])C1CCCC(Cc2c[c]ccc2)C1 + [H]	4.881
C-H	O=[N+]([O-])C1CCCC(Cc2[c]cccc2)C1 + [H]	4.871
C-C	[CH2]C1CCCC([N+](=O)[O-])C1 + [c]1ccccc1	4.497
C-H	O=[N+]([O-])C1[CH]C(Cc2ccccc2)CCC1 + [H]	4.379
C-H	O=[N+]([O-])C1CC[CH]C(Cc2ccccc2)C1 + [H]	4.326
C-H	O=[N+]([O-])C1C[CH]CC(Cc2ccccc2)C1 + [H]	4.298
C-H	O=[N+]([O-])C1CCC[C](Cc2ccccc2)C1 + [H]	4.227
C-H	O=[N+]([O-])[C]1CCCC(Cc2ccccc2)C1 + [H]	4.100
C-H	O=[N+]([O-])C1CCCC([CH]c2ccccc2)C1 + [H]	3.854
C-C	O=[N+]([O-])C1C[CH]CCC1 + [CH2]c1ccccc1	3.365
C-N	O=[N+][O-] + [CH]1CCCC(Cc2ccccc2)C1	2.745